Geometry and vibrations of CC(=O)c1nc(Cl)cc(O)c1OC(F)(F)F, C8H5ClF3NO3 (calculated, isolated molecules, Å, at the energy minimum):

21
CC(=O)c1nc(Cl)cc(O)c1OC(F)(F)F
C -0.521 -0.321 0.269
H 1.528 1.702 -2.213
H -1.151 -3.366 1.795
H -2.361 -2.333 0.981
O 0.680 -2.361 0.427
C -1.835 1.537 0.392
F 3.310 -1.303 -1.029
F 3.254 0.844 -1.005
C 0.325 0.314 -0.634
C 2.602 -0.274 -0.634
O 0.785 2.261 -1.958
O 1.390 -0.327 -1.248
Cl -3.223 2.304 1.079
C 0.036 1.616 -1.055
C -0.322 -1.747 0.723
C -1.428 -2.348 1.542
H -1.596 -1.758 2.440
N -1.596 0.300 0.776
F 2.525 -0.253 0.683
C -1.073 2.254 -0.519
H -1.326 3.260 -0.811

Vibrational wavenumbers, cm⁻¹: 18, 43, 55, 92, 126, 150, 156, 167, 217, 237, 272, 304, 350, 382, 389, 446, 467, 473, 491, 522, 573, 599, 615, 642, 646, 663, 696, 763, 812, 875, 884, 928, 952, 1019, 1045, 1130, 1173, 1182, 1213, 1263, 1288, 1328, 1336, 1365, 1399, 1446, 1466, 1474, 1492, 1621, 1639, 1764, 3061, 3135, 3174, 3234, 3784
Zero-point energy: 3.536 eV
Entropy at 298.15 K (vibrations below 60 cm^-1 counted as 60): 506.4 J/(mol K)
Rotational constants (GHz): 0.752, 0.346, 0.255